# Calculated electron affinities of radicals (gas phase, 298.15 K, ±0.02 eV)

radical                       anion                          electron affinity (eV)
[NH]Cc1cc2ccc(C(F)(F)F)cc2o1  [NH-]Cc1cc2ccc(C(F)(F)F)cc2o1  1.437
[CH2]C(=O)c1ncc(C(=O)O)cn1    [CH2-]C(=O)c1ncc(C(=O)O)cn1    2.286
CC(=O)c1ncc(C([O])=O)cn1      CC(=O)c1ncc(C(=O)[O-])cn1      4.321